# Geometry, computed (isolated molecules, Å, at the energy minimum)

33
C13H15F3N2
H -0.051 -0.453 -1.790
C 0.139 1.443 0.631
N -1.746 3.394 1.006
C -0.895 -2.351 -1.248
F 0.919 5.403 1.340
H 1.891 0.454 1.275
C 1.827 -1.893 -0.290
H -2.349 0.036 -1.119
F 0.370 4.559 3.275
C -0.467 3.502 1.355
H -1.358 -2.802 -0.363
C 0.260 -3.230 -1.711
H 1.819 0.764 -0.445
H -0.096 -4.237 -1.930
H 0.962 -3.753 0.263
H -1.669 -2.299 -2.016
H 2.201 -3.875 -0.982
H -2.094 -0.710 0.443
C -1.180 1.195 0.242
C -2.083 2.229 0.449
C -0.435 -0.942 -0.888
N 0.494 2.602 1.193
H -0.932 5.477 2.077
H 0.294 -1.387 1.074
H -3.121 2.118 0.154
C 1.226 0.434 0.412
C 1.349 -3.284 -0.646
C -0.084 4.800 2.020
F 2.435 -1.344 -1.427
H 2.600 -1.926 0.480
H 0.681 -2.830 -2.635
C -1.601 -0.125 -0.341
C 0.698 -0.971 0.142

Structure: FC(F)c1ncc2c(n1)C[C@H]1[C@@H](CCC[C@H]1F)C2